Distorted molecules, calculated positions (bohr), displacements from the relaxed shape (bohr), forces (hartree/bohr, ±0.00018) and work on the way back, half of force times distance (hartree). Atoms in the order of the SMILES, hydrogens last

O=C(/C=C(/O)[SiH3])Cc1ccc(Cl)cc1

{"atoms": ["O", "C", "C", "C", "O", "Si", "C", "C", "C", "C", "C", "Cl", "C", "C", "H", "H", "H", "H", "H", "H", "H", "H", "H", "H", "H"],
 "positions": [[3.262, 1.744, 1.999], [1.398, 0.379, 2.174], [-1.0, 1.227, 3.075], [-1.065, 3.746, 3.591], [-3.303, 4.763, 4.487], [1.833, 5.874, 3.3], [1.65, -2.414, 1.543], [0.45, -2.88, -1.001], [-1.669, -4.288, -1.236], [-2.765, -4.645, -3.573], [-1.762, -3.434, -5.789], [-3.014, -3.91, -8.629], [0.507, -2.001, -5.521], [1.539, -1.646, -3.136], [-2.627, 0.015, 3.324], [-2.923, 6.592, 4.762], [2.712, 6.319, 0.66], [0.629, 8.204, 4.121], [3.826, 5.361, 5.181], [0.629, -3.639, 2.973], [3.659, -2.865, 1.59], [-2.441, -5.256, 0.32], [-4.394, -5.817, -3.951], [1.237, -1.198, -7.144], [3.241, -0.508, -2.885]],
 "displacements": [[0.003, -0.028, -0.06], [-0.033, 0.041, -0.087], [-0.002, -0.061, -0.022], [-0.002, -0.033, -0.042], [-0.081, -0.089, 0.041], [-0.021, 0.034, 0.021], [-0.024, -0.001, -0.011], [-0.049, -0.041, 0.011], [-0.027, 0.048, 0.067], [-0.027, 0.04, 0.094], [-0.091, 0.071, -0.039], [0.008, 0.008, 0.073], [0.042, -0.004, -0.011], [0.003, 0.025, 0.002], [-0.008, -0.041, 0.056], [-0.018, -0.033, 0.042], [0.038, 0.008, -0.009], [-0.016, -0.072, 0.009], [-0.044, -0.016, 0.051], [-0.086, -0.066, 0.013], [-0.017, 0.025, 0.055], [0.028, -0.004, -0.007], [0.003, 0.033, -0.056], [-0.025, -0.103, 0.012], [0.052, -0.021, 0.044]],
 "forces": [[0.0017, 0.0112, -0.0023], [0.0075, -0.0338, 0.0073], [-0.0083, 0.0295, 0.0035], [-0.022, -0.0055, 0.0092], [0.0314, 0.025, -0.0048], [0.0063, -0.0155, -0.0112], [-0.0118, -0.0115, 0.0133], [0.04, 0.0341, -0.0056], [-0.013, -0.012, -0.0198], [-0.0006, 0.0154, -0.0539], [0.0319, -0.0033, 0.0697], [-0.0143, -0.0042, -0.0275], [-0.0383, -0.0202, 0.0274], [-0.006, -0.0137, 0.0061], [0.0026, -0.0012, -0.0022], [-0.01, -0.028, -0.0029], [-0.0026, -0.0001, 0.0076], [-0.0066, 0.0141, 0.0044], [-0.0016, 0.0001, -0.002], [0.0124, 0.0172, -0.0125], [-0.0015, -0.0015, -0.0028], [-0.0079, -0.0083, 0.0189], [-0.0019, -0.0016, 0.0093], [0.0181, 0.0173, -0.0282], [-0.0058, -0.0036, -0.001]],
 "work": [[0.0001], [0.0011], [0.0009], [0.0001], [0.0025], [0.0004], [-0.0001], [0.0017], [0.0008], [0.0022], [0.0029], [0.0011], [0.0009], [0.0002], [0.0], [-0.0005], [0.0001], [0.0004], [0.0], [0.0012], [0.0001], [0.0002], [0.0003], [0.0013], [0.0001]]}

Sum of the work: 0.0181 hartree. Energy above the relaxed shape: 0.0181 hartree

CNC(=O)C(N)N

{"atoms": ["C", "N", "C", "O", "C", "N", "N", "H", "H", "H", "H", "H", "H", "H", "H", "H"],
 "positions": [[-0.568, 4.14, 2.528], [0.069, 1.608, 1.734], [-0.961, 0.574, -0.341], [-2.992, 1.948, -2.075], [-0.126, -2.147, -0.889], [-0.122, -2.465, -3.609], [2.304, -2.686, 0.282], [-2.587, 4.435, 2.288], [-0.072, 4.369, 4.506], [0.423, 5.558, 1.412], [1.446, 0.6, 2.572], [-1.519, -3.343, 0.072], [-1.482, -1.344, -4.354], [-0.495, -4.272, -4.095], [3.678, -2.089, -0.913], [2.534, -4.571, 0.479]],
 "displacements": [[0.0, 0.0, 0.0], [0.0, 0.0, 0.0], [0.0, 0.0, 0.0], [-0.469, 0.316, -0.4], [0.0, 0.0, 0.0], [0.0, 0.0, 0.0], [0.0, 0.0, 0.0], [0.0, 0.0, 0.0], [0.0, 0.0, 0.0], [0.0, 0.0, 0.0], [0.0, 0.0, 0.0], [0.0, 0.0, 0.0], [0.0, 0.0, 0.0], [0.0, 0.0, 0.0], [0.0, 0.0, 0.0], [0.0, 0.0, 0.0]],
 "forces": [[-0.0023, 0.005, 0.0037], [-0.0253, 0.0004, -0.0363], [-0.0766, 0.0636, -0.0552], [0.1111, -0.0738, 0.0959], [-0.0096, 0.0068, -0.0086], [0.0017, -0.0012, 0.0005], [0.0001, 0.0041, 0.0005], [0.0007, -0.0011, -0.0014], [0.0007, -0.0005, 0.0003], [0.0003, -0.0018, -0.0006], [0.0025, -0.0044, 0.0001], [-0.0004, 0.0006, 0.0002], [-0.0017, 0.003, 0.0002], [0.0003, -0.0006, 0.0004], [-0.0004, -0.0001, -0.0003], [-0.0011, 0.0, 0.0005]],
 "work": [[0.0], [0.0], [0.0], [0.0569], [0.0], [0.0], [0.0], [0.0], [0.0], [0.0], [0.0], [0.0], [0.0], [0.0], [0.0], [0.0]]}

Sum of the work: 0.0569 hartree. Energy above the relaxed shape: 0.0858 hartree